**Geometry, calculated (gas phase, Å, at the energy minimum)**

25
C11H10N2O2
C -0.4763 -0.4196 0.0496
H -2.6349 -0.3811 -0.0714
H 1.8634 3.5049 -0.8322
N -0.3581 0.5688 -0.8828
C -0.8333 -2.4697 1.9481
C 0.4322 -2.0621 1.6203
H 2.9932 0.7854 -0.9510
C -1.9235 -1.8395 1.3197
H -1.0167 -3.2519 2.6664
H 0.0942 2.0414 -2.8667
C 0.9584 2.0872 -2.2072
C 1.0038 3.4407 -1.4992
C 1.9229 -0.5762 0.2956
H 2.8011 -1.0197 0.7461
C 2.0271 0.4150 -0.6370
H 0.1025 3.5834 -0.9053
O -4.2204 -1.7250 1.1261
H 1.8568 1.9529 -2.8112
H 1.2910 -2.5256 2.0865
C 0.8498 0.9672 -1.2144
C -1.7794 -0.8426 0.3952
C 0.6373 -1.0328 0.6708
H 1.0730 4.2528 -2.2206
N -3.2809 -2.2789 1.6746
O -3.3834 -3.1751 2.5003
SMILES: CCc1ccc2ccc([N+](=O)[O-])cc2n1

31
C9H10F2N4O6
O -0.7523 -0.2761 -2.0602
H -0.6034 0.9882 -3.6394
C -1.7595 -0.7154 -1.3122
H 2.1151 -2.0613 3.3348
F -3.5027 -2.5502 0.1205
C 1.2857 -1.6908 2.7453
N -0.2628 -3.6448 0.1249
O 0.0351 1.8964 -1.9882
C -0.2055 -2.6038 -0.6163
C 1.6621 1.0563 0.3251
N -1.6070 -3.7729 0.5275
N 0.8879 2.2662 0.1456
H -1.0096 1.5307 -0.2372
H 1.8428 0.5854 -0.6440
H 0.5051 -1.2876 3.3833
H 0.7976 4.3130 0.2629
C -0.8780 1.0662 -2.5946
H -1.9103 1.3842 -2.4625
O 2.4675 3.5815 1.1519
H 0.8797 -2.4779 2.1165
O -2.8074 -0.1861 -1.1017
H 2.6141 1.3372 0.7645
N -1.4268 -1.9811 -0.7793
H -0.7343 3.2469 -0.6262
C 1.4294 3.4592 0.5450
O -0.2230 -0.1807 1.1865
F 0.8814 -2.1342 -1.1588
C 0.9687 0.0327 1.1958
C -0.2994 2.2477 -0.6413
O 1.8427 -0.6411 1.9304
C -2.2331 -2.7879 0.0012
SMILES: COC(=O)CN(C=O)COCOC(=O)n1c(F)nnc1F

25
C9H14N2
H -1.2722 -0.9509 -2.5414
C -0.6060 -1.2672 0.1124
H 0.6533 -1.5759 3.2468
H 1.4857 2.8498 1.1706
N -2.7244 0.1934 -1.6189
H 3.1971 1.1878 0.3951
H -1.1464 -2.4571 1.8187
H 2.3231 3.4255 -0.2749
H 2.2380 0.1159 2.3706
C -2.0970 -1.0956 -1.8468
C 1.4454 -0.2664 1.7414
H 0.6923 2.7602 -0.3986
H 0.2099 0.0503 -1.3876
C -0.4627 -1.7117 1.4324
C 1.3146 0.1921 0.4341
C 0.2898 -0.3087 -0.3694
H 2.4005 1.0947 -1.1648
N -1.5986 -1.8220 -0.6934
C 1.6506 2.6599 0.1104
H -2.3207 -2.2802 -0.1614
H -3.5445 0.0903 -1.0365
H -2.0917 0.8136 -1.1300
C 0.5540 -1.2164 2.2319
H -2.8185 -1.7427 -2.3404
C 2.2282 1.2612 -0.1003
SMILES: CCc1cccc(NCN)c1

23
C8H11NO2S
C -0.8482 2.1333 0.5610
H -1.7307 0.2998 -3.1694
H 2.2543 -3.2337 -0.8201
C 0.8555 -1.9368 0.1065
H 0.0163 1.7696 -2.1902
S -0.8008 2.9473 3.2662
C -0.4893 1.9751 1.8606
C 1.8544 -3.0640 0.1780
O 0.3472 0.8979 1.9886
N 1.2933 -0.7471 0.6459
C -0.2783 0.8604 -1.6617
H -1.6128 2.0819 3.8891
H -2.4115 1.2089 -1.8214
C 0.5027 0.3919 0.7321
C -0.1901 1.1038 -0.1915
O -0.2299 -2.0578 -0.4172
H 1.3317 -3.9643 0.4872
H 2.6792 -2.8651 0.8585
H -1.5020 2.9006 0.1845
H 0.4344 0.0834 -1.9360
C -1.6829 0.4442 -2.0910
H 2.1672 -0.7428 1.1416
H -1.9597 -0.4865 -1.6013
SMILES: CCc1cc(S)oc1NC(C)=O